# Calculated enthalpies of isomers of C6H8BF3O4 (isolated molecules, 298.15 K, from a machine-learned potential, ±1 kJ/mol)

| isomer | enthalpy above the lowest of these (kJ/mol) |
| --- | --- |
| C=C[C@H](O/C=C\B(O)O)OC(F)(F)F | 0 |
| C=C[C@H](O/C=C/B(O)O)OC(F)(F)F | 6 |